Calculated proton affinities (gas phase, 298.15 K, ±2 kJ/mol)

NCC(CN)NC(=O)c1ccccc1

{"ion_formed": "NCC(C[NH3+])NC(=O)c1ccccc1", "atom": "N", "proton_affinity_kj_per_mol": 999}
{"ion_formed": "NCC(CN)NC(=[OH+])c1ccccc1", "atom": "O", "proton_affinity_kj_per_mol": 991}

C#CCC(=O)Nc1cccc(C(C)C)c1

{"ion_formed": "C#CCC(=[OH+])Nc1cccc(C(C)C)c1", "atom": "O", "proton_affinity_kj_per_mol": 886}

CC(CC(F)(F)F)OP(=O)(O)O

{"ion_formed": "CC(CC(F)(F)F)OP(O)(O)=[OH+]", "atom": "O", "proton_affinity_kj_per_mol": 867}
{"ion_formed": "CC(CC(F)(F)F)[OH+]P(=O)(O)O", "atom": "O", "proton_affinity_kj_per_mol": 751}
{"ion_formed": "CC(CC(F)(F)F)OP(=O)(O)[OH2+]", "atom": "O", "proton_affinity_kj_per_mol": 739}